Bond lengths and angles, calculated (isolated molecules, atoms numbered as in the SMILES, hydrogens last):

**C=C(CCO)CO/C=C/C(C)(C)C**

bond: length (Å)
C1=C2: 1.334
C2-C3: 1.502
C3-C4: 1.529
C4-O5: 1.414
C2-C6: 1.507
C6-O7: 1.411
O7-C8: 1.364
C8=C9: 1.334
C9-C10: 1.508
C10-C11: 1.532
C10-C12: 1.531
C10-C13: 1.524
C1-H14: 1.080
C1-H15: 1.081
C3-H16: 1.090
C3-H17: 1.094
C4-H18: 1.088
C4-H19: 1.096
O5-H20: 0.963
C6-H21: 1.095
C6-H22: 1.091
C8-H23: 1.080
C9-H24: 1.084
C11-H25: 1.091
C11-H26: 1.091
C11-H27: 1.091
C12-H28: 1.091
C12-H29: 1.090
C12-H30: 1.091
C13-H31: 1.090
C13-H32: 1.091
C13-H33: 1.091

angle: value (degrees)
C1-C2-C3: 122.5
C1-C2-C6: 122.3
C3-C2-C6: 115.2
C2-C3-C4: 110.9
C3-C4-O5: 112.2
C2-C6-O7: 114.6
C6-O7-C8: 116.9
O7-C8-C9: 127.8
C8-C9-C10: 125.2
C9-C10-C11: 108.2
C9-C10-C12: 108.5
C9-C10-C13: 112.7
C11-C10-C12: 108.8
C11-C10-C13: 109.3

**C=C(CCO)CO/C=C\C(C)(C)C**

bond: length (Å)
C1=C2: 1.335
C2-C3: 1.503
C3-C4: 1.529
C4-O5: 1.415
C2-C6: 1.503
C6-O7: 1.431
O7-C8: 1.363
C8=C9: 1.337
C9-C10: 1.509
C10-C11: 1.527
C10-C12: 1.533
C10-C13: 1.532
C1-H14: 1.081
C1-H15: 1.082
C3-H16: 1.090
C3-H17: 1.095
C4-H18: 1.089
C4-H19: 1.091
O5-H20: 0.962
C6-H21: 1.089
C6-H22: 1.093
C8-H23: 1.085
C9-H24: 1.085
C11-H25: 1.091
C11-H26: 1.089
C11-H27: 1.087
C12-H28: 1.091
C12-H29: 1.090
C12-H30: 1.092
C13-H31: 1.091
C13-H32: 1.090
C13-H33: 1.091

angle: value (degrees)
C1-C2-C3: 121.8
C1-C2-C6: 119.9
C3-C2-C6: 118.4
C2-C3-C4: 114.6
C3-C4-O5: 112.6
C2-C6-O7: 112.8
C6-O7-C8: 113.6
O7-C8-C9: 125.1
C8-C9-C10: 131.5
C9-C10-C11: 113.8
C9-C10-C12: 108.6
C9-C10-C13: 107.5
C11-C10-C12: 109.5
C11-C10-C13: 108.5

**CC(=O)NC[C@@](N)(Cl)C#N**

bond: length (Å)
C1-C2: 1.504
C2=O3: 1.219
C2-N4: 1.364
N4-C5: 1.436
C5-C6: 1.537
C6-N7: 1.405
C6-Cl8: 1.845
C6-C9: 1.472
C9#N10: 1.156
C1-H11: 1.087
C1-H12: 1.087
C1-H13: 1.087
N4-H14: 1.004
C5-H15: 1.086
C5-H16: 1.088
N7-H17: 1.011
N7-H18: 1.008

angle: value (degrees)
C1-C2-O3: 122.3
C1-C2-N4: 115.9
O3-C2-N4: 121.8
C2-N4-C5: 120.7
N4-C5-C6: 112.8
C5-C6-N7: 111.5
C5-C6-Cl8: 104.8
C5-C6-C9: 110.3
N7-C6-Cl8: 114.7
N7-C6-C9: 110.0
Cl8-C6-C9: 105.2
C6-C9-N10: 176.4

**O=[N+]([O-])[C@@H]1CCC[C@@H]1O**

bond: length (Å)
O1=N2: 1.227
N2-O3: 1.218
N2-C4: 1.495
C4-C5: 1.529
C5-C6: 1.546
C6-C7: 1.545
C7-C8: 1.520
C8-O9: 1.413
C8-C4: 1.526
C4-H10: 1.090
C5-H11: 1.085
C5-H12: 1.088
C6-H13: 1.086
C6-H14: 1.088
C7-H15: 1.087
C7-H16: 1.090
C8-H17: 1.091
O9-H18: 0.962

angle: value (degrees)
O1-N2-O3: 124.6
O1-N2-C4: 118.7
O3-N2-C4: 116.7
N2-C4-C5: 112.0
N2-C4-C8: 114.7
C5-C4-C8: 104.6
C4-C5-C6: 103.5
C5-C6-C7: 106.0
C6-C7-C8: 104.9
C7-C8-O9: 107.3
C7-C8-C4: 100.4
O9-C8-C4: 111.7

**O=C(O)[C@H]1CC[C@@H](S)CC1**

bond: length (Å)
O1=C2: 1.204
C2-O3: 1.351
C2-C4: 1.512
C4-C5: 1.526
C5-C6: 1.528
C6-C7: 1.524
C7-S8: 1.816
C7-C9: 1.524
C9-C10: 1.526
C10-C4: 1.533
O3-H11: 0.965
C4-H12: 1.094
C5-H13: 1.093
C5-H14: 1.089
C6-H15: 1.092
C6-H16: 1.090
C7-H17: 1.095
S8-H18: 1.339
C9-H19: 1.095
C9-H20: 1.089
C10-H21: 1.093
C10-H22: 1.088

angle: value (degrees)
O1-C2-O3: 121.9
O1-C2-C4: 126.2
O3-C2-C4: 111.9
C2-C4-C5: 111.3
C2-C4-C10: 111.6
C5-C4-C10: 110.9
C4-C5-C6: 112.4
C5-C6-C7: 111.6
C6-C7-S8: 112.1
C6-C7-C9: 111.1
S8-C7-C9: 112.3
C7-C9-C10: 110.8
C9-C10-C4: 111.3

**O=C(O)[C@H]1CC[C@H](S)CC1**

bond: length (Å)
O1=C2: 1.203
C2-O3: 1.352
C2-C4: 1.505
C4-C5: 1.534
C5-C6: 1.526
C6-C7: 1.524
C7-S8: 1.816
C7-C9: 1.524
C9-C10: 1.526
C10-C4: 1.522
O3-H11: 0.965
C4-H12: 1.094
C5-H13: 1.094
C5-H14: 1.089
C6-H15: 1.090
C6-H16: 1.095
C7-H17: 1.094
S8-H18: 1.339
C9-H19: 1.095
C9-H20: 1.089
C10-H21: 1.092
C10-H22: 1.090

angle: value (degrees)
O1-C2-O3: 122.3
O1-C2-C4: 126.1
O3-C2-C4: 111.6
C2-C4-C5: 109.7
C2-C4-C10: 111.4
C5-C4-C10: 110.7
C4-C5-C6: 110.7
C5-C6-C7: 111.3
C6-C7-S8: 112.1
C6-C7-C9: 111.1
S8-C7-C9: 112.3
C7-C9-C10: 111.2
C9-C10-C4: 110.9